Computed reaction enthalpies from bond strengths (gas phase, 298.15 K, bond dissociation enthalpies in kcal/mol, machine-learned potential, ±0.5 kcal/mol)

COC(=O)c1ccccc1Br + Br -> Brc1ccccc1Br + COC=O; broken C-C in COC(=O)c1ccccc1Br 103.5, Br-H in Br 87.2; formed C-Br in Brc1ccccc1Br 81.2, C-H in COC=O 99.4; ΔH 190.7 - 180.6 = 10.1 kcal/mol